**Reaction enthalpies from bond strengths, computed (isolated molecules, 298.15 K, bond dissociation enthalpies in kJ/mol, from a machine-learned potential, ±1.8 kJ/mol)**

N#CCC(F)Cl + hydrogen fluoride (F) -> N#CCC(F)(F)Cl + hydrogen ([H][H]): ΔH 56.4 kJ/mol
  broken: C-H in N#CCC(F)Cl 415.2, F-H in hydrogen fluoride (F) 570.3
  formed: C-F in N#CCC(F)(F)Cl 493.7, H-H in hydrogen ([H][H]) 435.4